Calculated enthalpies of homolysis of NCc1cccc(C(=O)CCO)c1 (isolated molecules, 298.15 K, ±0.02 eV)

bond: radicals formed | enthalpy of homolysis (eV)
C-N: [NH2] (amino radical) + [CH2]c1cccc(C(=O)CCO)c1 | 3.194
C-H: N[CH]c1cccc(C(=O)CCO)c1 + [H] (hydrogen atom) | 3.475
C-C: [CH2]C(=O)c1cccc(CN)c1 + [CH2]O | 3.632
C-C: NCc1cccc([C]=O)c1 + [CH2]CO | 3.763
C-H: NCc1cccc(C(=O)[CH]CO)c1 + [H] (hydrogen atom) | 4.080
C-H: NCc1cccc(C(=O)C[CH]O)c1 + [H] (hydrogen atom) | 4.119
C-C: [CH2]N + O=C(CCO)c1c[c]ccc1 | 4.151
C-O: [CH2]CC(=O)c1cccc(CN)c1 + [OH] (hydroxyl radical) | 4.181
C-C: NCc1c[c]ccc1 + O=[C]CCO | 4.317
N-H: [NH]Cc1cccc(C(=O)CCO)c1 + [H] (hydrogen atom) | 4.333
O-H: NCc1cccc(C(=O)CC[O])c1 + [H] (hydrogen atom) | 4.661
C-H: NCc1cc[c]c(C(=O)CCO)c1 + [H] (hydrogen atom) | 4.859
C-H: NCc1c[c]cc(C(=O)CCO)c1 + [H] (hydrogen atom) | 4.884
C-H: NCc1[c]ccc(C(=O)CCO)c1 + [H] (hydrogen atom) | 4.903
C-H: NCc1[c]c(C(=O)CCO)ccc1 + [H] (hydrogen atom) | 4.966